Conformers of O=C(C[C@@H]1C[C@@H]2OCCCC[C@H]12)c1cccc(O)n1, computed (gas phase, atoms numbered as in the SMILES, hydrogens last, from a machine-learned potential, ±0.1 kcal/mol)

| conformer | shape | energy above the lowest (kcal/mol) |
| --- | --- | --- |
| 1 | O1-C2-C3-C4 2°; C2-C3-C4-C5 175°; O1-C2-C13-C14 -2°; C16-C17-O18-H38 180° | 0.00 |
| 2 | O1-C2-C3-C4 -3°; C2-C3-C4-C5 -71°; O1-C2-C13-C14 0°; C16-C17-O18-H38 180° | 0.75 |
| 3 | O1-C2-C3-C4 99°; C2-C3-C4-C5 -66°; O1-C2-C13-C14 -4°; C16-C17-O18-H38 180° | 1.06 |
| 4 | O1-C2-C3-C4 -84°; C2-C3-C4-C5 -70°; O1-C2-C13-C14 5°; C16-C17-O18-H38 180° | 1.16 |
| 5 | O1-C2-C3-C4 -103°; C2-C3-C4-C5 177°; O1-C2-C13-C14 6°; C16-C17-O18-H38 -180° | 3.11 |